Relaxed molecules, calculated positions (Å). Atoms in the order of the SMILES, hydrogens last

21
C7H11BO2
C 0.055 0.484 -3.199
O 0.375 0.602 -1.833
C 1.030 -0.555 -1.348
B 1.453 -0.442 0.154
C 1.214 0.853 0.993
C -0.091 0.382 1.550
C -1.311 0.173 0.981
C -2.143 -0.392 2.000
C -1.362 -0.499 3.101
O -0.105 -0.043 2.847
H 0.959 0.356 -3.805
H -0.451 1.398 -3.500
H -0.604 -0.371 -3.378
H 0.408 -1.446 -1.515
H 1.954 -0.740 -1.923
H 1.918 -1.410 0.672
H 1.072 1.756 0.405
H 1.909 1.021 1.810
H -1.565 0.411 -0.037
H -3.176 -0.677 1.924
H -1.536 -0.853 4.100

Bonds of each atom but hydrogen, with their lengths:
C1: O2 1.408, H11 1.096, H12 1.087, H13 1.094
O2: C1 1.408, C3 1.415
C3: O2 1.415, B4 1.565, H14 1.099, H15 1.104
B4: C3 1.565, C5 1.561, H16 1.192
C5: B4 1.561, C6 1.495, H17 1.087, H18 1.086
C6: C5 1.495, C7 1.362, O10 1.365
C7: C6 1.362, C8 1.432, H19 1.076
C8: C7 1.432, C9 1.354, H20 1.074
C9: C8 1.354, O10 1.361, H21 1.074
O10: C6 1.365, C9 1.361

Aromatic bonds: C6:C7, C6:O10, C7:C8, C8:C9, C9:O10

SMILES: COCBCc1ccco1

27
C12H11ClF2O
C -0.637 -1.887 -2.226
C -1.130 -2.364 -1.083
O -0.894 -1.922 0.182
C 0.058 -0.877 0.324
C 0.407 -0.837 1.781
C 1.638 -0.859 2.289
C 2.882 -0.992 1.478
F 3.866 -1.524 2.246
F 3.325 0.235 1.065
C -0.492 0.471 -0.101
C 0.386 1.489 -0.465
C -0.093 2.746 -0.810
C -1.463 2.976 -0.787
Cl -2.070 4.539 -1.216
C -2.352 1.973 -0.426
C -1.860 0.721 -0.081
H 0.010 -1.027 -2.287
H -0.919 -2.378 -3.142
H -1.803 -3.208 -1.056
H 0.935 -1.109 -0.285
H -0.442 -0.734 2.445
H 1.796 -0.767 3.355
H 2.780 -1.615 0.592
H 1.453 1.307 -0.469
H 0.581 3.539 -1.094
H -3.414 2.174 -0.419
H -2.545 -0.070 0.192

Bonds of each atom but hydrogen, with their lengths:
C1: C2 1.333, H17 1.078, H18 1.077
C2: C1 1.333, O3 1.361, H19 1.080
O3: C2 1.361, C4 1.421
C4: O3 1.421, C5 1.499, C10 1.517, H20 1.093
C5: C4 1.499, C6 1.332, H21 1.083
C6: C5 1.332, C7 1.491, H22 1.082
C7: C6 1.491, F8 1.357, F9 1.368, H23 1.088
F8: C7 1.357
F9: C7 1.368
C10: C4 1.517, C11 1.393, C16 1.391
C11: C10 1.393, C12 1.389, H24 1.082
C12: C11 1.389, C13 1.389, H25 1.079
C13: C12 1.389, Cl14 1.731, C15 1.388
Cl14: C13 1.731
C15: C13 1.388, C16 1.389, H26 1.081
C16: C10 1.391, C15 1.389, H27 1.081

Double bonds: C1=C2, C5=C6
Aromatic bonds: C10:C11, C10:C16, C11:C12, C12:C13, C13:C15, C15:C16

SMILES: C=CO[C@H](/C=C\C(F)F)c1ccc(Cl)cc1

21
C7H10ClNO2
C -2.301 -2.101 0.969
C -1.804 -0.988 0.087
O -2.552 -0.329 -0.604
C -0.314 -0.717 0.113
C 0.075 0.359 -0.873
N -0.474 1.682 -0.568
C 0.727 2.325 -0.497
O 1.049 3.466 -0.294
C 1.488 1.007 -0.771
C 2.424 0.598 0.333
Cl 3.128 -1.018 0.019
H -2.029 -1.903 2.005
H -1.824 -3.039 0.685
H -3.378 -2.191 0.879
H -0.051 -0.430 1.136
H 0.223 -1.645 -0.094
H -0.161 0.036 -1.887
H -1.422 2.017 -0.613
H 2.011 1.030 -1.724
H 1.930 0.545 1.298
H 3.252 1.297 0.400

Bonds of each atom but hydrogen, with their lengths:
C1: C2 1.505, H12 1.089, H13 1.090, H14 1.084
C2: C1 1.505, O3 1.213, C4 1.515
O3: C2 1.213
C4: C2 1.515, C5 1.510, H15 1.095, H16 1.092
C5: C4 1.510, N6 1.464, C9 1.558, H17 1.090
N6: C5 1.464, C7 1.364, H18 1.006
C7: N6 1.364, O8 1.203, C9 1.546
O8: C7 1.203
C9: C5 1.558, C7 1.546, C10 1.504, H19 1.087
C10: C9 1.504, Cl11 1.790, H20 1.085, H21 1.086
Cl11: C10 1.790

Double bonds: C2=O3, C7=O8

SMILES: CC(=O)C[C@H]1NC(=O)[C@H]1CCl